Conformers, calculated (isolated molecules, atoms numbered as in the SMILES, hydrogens last, machine-learned potential, ±0.1 kcal/mol)

**NS(=O)(=O)[C@H]1CC[C@H]2O[C@@](O)(C(=O)Nc3ccncn3)C[C@H]2C1**

| conformer | shape | ΔE (kcal/mol) |
| --- | --- | --- |
| 1 | H24-N1-S2-O3 -127°; N1-S2-C5-C6 63°; O9-C10-O11-H32 38°; O9-C10-C12-O13 47°; C10-C12-N14-C15 -177°; S2 on C5 equatorial; O9 on C8 axial; C21 on C22 equatorial | 0.00 |
| 2 | H24-N1-S2-O3 -6°; N1-S2-C5-C6 178°; O9-C10-O11-H32 37°; O9-C10-C12-O13 49°; C10-C12-N14-C15 -176°; S2 on C5 equatorial; O9 on C8 axial; C21 on C22 equatorial | 0.02 |
| 3 | H24-N1-S2-O3 4°; N1-S2-C5-C6 -60°; O9-C10-O11-H32 127°; O9-C10-C12-O13 -144°; C10-C12-N14-C15 177°; hydrogen bond O11-H···O13 2.04 Å | 0.76 |
| 4 | H24-N1-S2-O3 131°; N1-S2-C5-C6 -64°; O9-C10-O11-H32 128°; O9-C10-C12-O13 -143°; C10-C12-N14-C15 177°; hydrogen bond O11-H···O13 2.03 Å | 1.05 |

**CN[C@](Oc1nc(OC(F)(F)F)n[nH]1)([C@H](Cl)CCO)N(C)C**

| conformer | shape | ΔE (kcal/mol) |
| --- | --- | --- |
| 1 | C1-N2-C3-O4 -68°; N2-C3-O4-C5 -55°; C3-O4-C5-N6 -147°; N6-C7-O8-C9 -6°; C7-O8-C9-F10 -178°; hydrogen bond N14-H···N2 2.17 Å; hydrogen bond O19-H···N6 2.13 Å | 0.00 |
| 2 | C1-N2-C3-O4 -171°; N2-C3-O4-C5 -166°; C3-O4-C5-N6 -12°; N6-C7-O8-C9 -18°; C7-O8-C9-F10 -54° | 1.12 |
| 3 | C1-N2-C3-O4 82°; N2-C3-O4-C5 -16°; C3-O4-C5-N6 -121°; N6-C7-O8-C9 -20°; C7-O8-C9-F10 -54°; hydrogen bond O19-H···N6 2.00 Å | 1.14 |
| 4 | C1-N2-C3-O4 -70°; N2-C3-O4-C5 -59°; C3-O4-C5-N6 -142°; N6-C7-O8-C9 177°; C7-O8-C9-F10 -61°; hydrogen bond N14-H···N2 2.20 Å | 2.29 |
| 5 | C1-N2-C3-O4 64°; N2-C3-O4-C5 -150°; C3-O4-C5-N6 -32°; N6-C7-O8-C9 180°; C7-O8-C9-F10 62°; hydrogen bond O19-H···N20 1.89 Å | 2.38 |

**CN[C@](Oc1nc(OC(F)(F)F)n[nH]1)([C@@H](Cl)CCO)N(C)C**

| conformer | shape | ΔE (kcal/mol) |
| --- | --- | --- |
| 1 | C1-N2-C3-O4 56°; N2-C3-O4-C5 60°; C3-O4-C5-N6 -35°; N6-C7-O8-C9 16°; C7-O8-C9-F10 -67°; hydrogen bond N2-H···N6 2.21 Å | 0.00 |
| 2 | C1-N2-C3-O4 -38°; N2-C3-O4-C5 -63°; C3-O4-C5-N6 17°; N6-C7-O8-C9 178°; C7-O8-C9-F10 -61°; hydrogen bond O19-H···N2 1.95 Å | 1.94 |
| 3 | C1-N2-C3-O4 -17°; N2-C3-O4-C5 -176°; C3-O4-C5-N6 140°; N6-C7-O8-C9 -30°; C7-O8-C9-F10 -49°; hydrogen bond N14-H···N20 2.15 Å | 3.01 |
| 4 | C1-N2-C3-O4 49°; N2-C3-O4-C5 50°; C3-O4-C5-N6 -135°; N6-C7-O8-C9 177°; C7-O8-C9-F10 62°; hydrogen bond N14-H···N20 2.25 Å; hydrogen bond O19-H···N2 1.89 Å | 3.40 |
| 5 | C1-N2-C3-O4 -55°; N2-C3-O4-C5 -61°; C3-O4-C5-N6 -111°; N6-C7-O8-C9 178°; C7-O8-C9-F10 -179° | 4.38 |

**COC(=O)[C@H](O)Cc1ccc(F)cc1**

| conformer | shape | ΔE (kcal/mol) |
| --- | --- | --- |
| 1 | C1-O2-C3-O4 2°; O2-C3-C5-O6 -179°; C3-C5-O6-H19 -2°; C3-C5-C7-C8 52°; C5-C7-C8-C9 -101°; hydrogen bond O6-H···O4 2.04 Å | 0.00 |
| 2 | C1-O2-C3-O4 0°; O2-C3-C5-O6 -172°; C3-C5-O6-H19 -6°; C3-C5-C7-C8 -175°; C5-C7-C8-C9 -81°; hydrogen bond O6-H···O4 2.05 Å | 1.41 |
| 3 | C1-O2-C3-O4 4°; O2-C3-C5-O6 -146°; C3-C5-O6-H19 -32°; C3-C5-C7-C8 -58°; C5-C7-C8-C9 99°; hydrogen bond O6-H···O4 2.22 Å | 1.65 |
| 4 | C1-O2-C3-O4 -2°; O2-C3-C5-O6 15°; C3-C5-O6-H19 -34°; C3-C5-C7-C8 60°; C5-C7-C8-C9 -93° | 1.69 |